Electron affinities of radicals, computed (isolated molecules, 298.15 K, from a machine-learned potential, ±0.6 kcal/mol)

radical	anion	electron affinity (kcal/mol)
O=C([CH]CO)Nc1cccc(C2CC2)c1	O=C([CH-]CO)Nc1cccc(C2CC2)c1	48.8
O=C(CCO)[N]c1cccc(C2CC2)c1	O=C(CCO)[N-]c1cccc(C2CC2)c1	68.8
O=C([CH]CO)Nc1cccc(F)c1	O=C([CH-]CO)Nc1cccc(F)c1	52.7
O=C(CCO)[N]c1cccc(F)c1	O=C(CCO)[N-]c1cccc(F)c1	74.1